**Electron affinities of radicals, calculated (gas phase, 298.15 K, from a machine-learned potential, ±0.4 kcal/mol)**

| radical | anion | electron affinity (kcal/mol) |
| --- | --- | --- |
| C[C](C#N)CCBr | C[C-](C#N)CCBr | 38.9 |